Acidities, computed (gas phase, 298.15 K, ±0.02 eV)

**CC(=O)C1CCC(C(=O)O)C1**

| ion formed | atom | deprotonation enthalpy (eV) |
| --- | --- | --- |
| CC(=O)C1CCC(C(=O)[O-])C1 | O | 14.739 |
| [CH2-]C(=O)C1CCC(C(=O)O)C1 | C | 14.818 |
| CC(=O)[C-]1CCC(C(=O)O)C1 | C | 15.750 |
| CC(=O)C1CC[C-](C(=O)O)C1 | C | 15.798 |

**C#Cc1cc2cccc(N)c2[nH]1**

| ion formed | atom | deprotonation enthalpy (eV) |
| --- | --- | --- |
| C#Cc1cc2cccc(N)c2[n-]1 | N | 14.788 |
| C#Cc1cc2cccc([NH-])c2[nH]1 | N | 15.483 |
| [C-]#Cc1cc2cccc(N)c2[nH]1 | C | 15.833 |

**CCOC1(NO)CCCSC1C#Cc1cccnc1**

| ion formed | atom | deprotonation enthalpy (eV) |
| --- | --- | --- |
| CCOC1([N-]O)CCCSC1C#Cc1cccnc1 | N | 15.819 |
| CCOC1(N[O-])CCCSC1C#Cc1cccnc1 | O | 15.823 |